Relaxed molecules: computed positions (Å); atoms in no particular order

22
C10H8ClNO2
C 0.665 1.842 -0.454
C -0.620 1.932 0.092
Cl -2.240 -5.377 1.462
C -0.961 -3.034 0.686
C -2.002 -3.723 1.205
C -0.697 -0.469 0.339
H -1.069 2.910 0.198
H -0.037 -3.434 0.318
O -2.999 -2.912 1.568
C -1.291 0.792 0.484
H 2.543 2.382 -2.288
C 2.539 2.956 -1.361
C 0.578 -0.547 -0.205
C -1.407 -1.681 0.758
H 1.059 -1.508 -0.328
H 2.825 3.981 -1.568
H 2.255 0.499 -1.024
C 1.266 0.597 -0.604
N -2.612 -1.601 1.278
H 3.247 2.515 -0.656
H -2.283 0.863 0.904
O 1.239 3.018 -0.805

SMILES: COc1ccc(-c2cc(Cl)on2)cc1


30
C11H13NO4S
H -3.955 3.555 -2.069
C -1.034 1.305 -0.961
N 2.311 -1.601 -0.472
O 2.683 -0.281 1.356
C 1.104 -2.083 1.566
C -0.905 0.737 -3.309
H 0.605 -0.668 -3.846
H 1.034 -0.500 4.958
H 2.034 -1.870 4.404
C 2.070 -1.175 0.818
C 0.146 -0.113 -3.038
C 0.031 0.453 -0.703
H 0.293 -2.422 0.922
C 1.725 -1.225 -1.540
C -1.505 1.451 -2.266
C 1.545 -0.946 4.107
C -3.166 2.989 -1.587
H 2.078 -1.696 -2.456
H 2.237 -0.251 3.644
O -0.316 -0.097 2.498
H -3.597 2.323 -0.840
C 0.632 -0.273 -1.732
H 1.632 -2.962 1.935
O -2.531 2.254 -2.620
O -0.562 -2.345 3.513
S 0.272 -1.324 2.951
H -2.466 3.673 -1.107
H 0.369 0.381 0.319
H -1.284 0.867 -4.312
H -1.480 1.843 -0.140

SMILES: COc1ccc(/C=N\C(=O)CS(C)(=O)=O)cc1